Computed heats of reaction (gas phase, 298.15 K, machine-learned potential, ±0.9 kcal/mol)

reaction,type,ΔH (kcal/mol)
CC(=O)Oc1ccc2ccccc2c1 + ClCl (chlorine) → CC(=O)Oc1cc(Cl)c2ccccc2c1 + Cl (hydrogen chloride),chlorination of the aromatic ring,-28.7
CC(=O)Oc1ccc2ccccc2c1 + ClCl (chlorine) → CC(=O)Oc1cc2ccccc2cc1Cl + Cl (hydrogen chloride),chlorination of the aromatic ring,-28.3
CC(=O)Oc1ccc2ccccc2c1 + O[N+](=O)[O-] (nitric acid) → CC(=O)Oc1ccc2ccccc2c1[N+](=O)[O-] + O (water),nitration of the aromatic ring with nitric acid,-24.6
CC(=O)Oc1ccc2ccccc2c1 + C (methane) → CC (ethane) + O=COc1ccc2ccccc2c1,exchange of groups with methane,10.2
CC(=O)Oc1ccc2ccccc2c1 + ClCl (chlorine) → O=C(CCl)Oc1ccc2ccccc2c1 + Cl (hydrogen chloride),chlorination of a saturated carbon,-22.7
CC(=O)Oc1ccc2ccccc2c1 + O[N+](=O)[O-] (nitric acid) → CC(=O)Oc1ccc2cc([N+](=O)[O-])ccc2c1 + O (water),nitration of the aromatic ring with nitric acid,-30.7
CC(=O)Oc1ccc2ccccc2c1 + O (water) → CC(=O)O (acetic acid) + Oc1ccc2ccccc2c1,hydrolysis of the C(=O)-O bond,-1.7
CC(=O)Oc1cccc2ccc(C#N)cc12 + O[N+](=O)[O-] (nitric acid) → CC(=O)Oc1ccc([N+](=O)[O-])c2ccc(C#N)cc12 + O (water),nitration of the aromatic ring with nitric acid,-25.1
CC(=O)Oc1cccc2ccc(C#N)cc12 + O (water) → CC(=O)O (acetic acid) + N#Cc1ccc2cccc(O)c2c1,hydrolysis of the C(=O)-O bond,-2.9
CC(=O)Oc1cccc2ccc(C#N)cc12 + ClCl (chlorine) → CC(=O)Oc1c(Cl)ccc2ccc(C#N)cc12 + Cl (hydrogen chloride),chlorination of the aromatic ring,-28.2
CC(=O)Oc1cccc2ccc(C#N)cc12 + C (methane) → CC (ethane) + N#Cc1ccc2cccc(OC=O)c2c1,exchange of groups with methane,10.6
CC(=O)Oc1cccc2ccc(C#N)cc12 + C (methane) → C#N (hydrogen cyanide) + CC(=O)Oc1cccc2ccc(C)cc12,exchange of groups with methane,8.4
CC(=O)Oc1cccc2ccc(C#N)cc12 + O (water) → CC(=O)Oc1cccc2ccc(C(N)=O)cc12,addition of water to the C≡N bond,-18.1
CC(=O)Oc1cccc2ccc(C#N)cc12 + ClCl (chlorine) → N#Cc1ccc2cccc(OC(=O)CCl)c2c1 + Cl (hydrogen chloride),chlorination of a saturated carbon,-22.6
CC(=O)Oc1cccc2ccc(C#N)cc12 + O[N+](=O)[O-] (nitric acid) → CC(=O)Oc1cccc2c([N+](=O)[O-])cc(C#N)cc12 + O (water),nitration of the aromatic ring with nitric acid,-24.1
CC(=O)Oc1cccc2ccc(C(F)(F)F)cc12 + O[N+](=O)[O-] (nitric acid) → CC(=O)Oc1cccc2cc([N+](=O)[O-])c(C(F)(F)F)cc12 + O (water),nitration of the aromatic ring with nitric acid,-21.9
CC(=O)Oc1cccc2ccc(C(F)(F)F)cc12 + C (methane) → CC (ethane) + O=COc1cccc2ccc(C(F)(F)F)cc12,exchange of groups with methane,10.6
CC(=O)Oc1cccc2ccc(C(F)(F)F)cc12 + O (water) → CC(=O)O (acetic acid) + Oc1cccc2ccc(C(F)(F)F)cc12,hydrolysis of the C(=O)-O bond,-2.7
CC(=O)Oc1cccc2ccc(C(F)(F)F)cc12 + ClCl (chlorine) → O=C(CCl)Oc1cccc2ccc(C(F)(F)F)cc12 + Cl (hydrogen chloride),chlorination of a saturated carbon,-22.7
CC(=O)Oc1cccc2ccc(C(F)(F)F)cc12 + O[N+](=O)[O-] (nitric acid) → CC(=O)Oc1cccc2ccc(C(F)(F)F)c([N+](=O)[O-])c12 + O (water),nitration of the aromatic ring with nitric acid,-19.2
CC(=O)Oc1cccc2ccc(C(F)(F)F)cc12 + ClCl (chlorine) → CC(=O)Oc1cccc2ccc(C(F)(F)F)c(Cl)c12 + Cl (hydrogen chloride),chlorination of the aromatic ring,-20.2
CC(=O)Oc1cccc2ccc(C(F)(F)F)cc12 + ClCl (chlorine) → CC(=O)Oc1cccc2cc(Cl)c(C(F)(F)F)cc12 + Cl (hydrogen chloride),chlorination of the aromatic ring,-25.8
CC(=O)Oc1cccc2ccc(C)cc12 + C (methane) → CC (ethane) + Cc1ccc2cccc(OC=O)c2c1,exchange of groups with methane,10.2
CC(=O)Oc1cccc2ccc(C)cc12 + O[N+](=O)[O-] (nitric acid) → CC(=O)Oc1cccc2ccc(C)c([N+](=O)[O-])c12 + O (water),nitration of the aromatic ring with nitric acid,-25.7
CC(=O)Oc1cccc2ccc(C)cc12 + ClCl (chlorine) → Cc1ccc2cccc(OC(=O)CCl)c2c1 + Cl (hydrogen chloride),chlorination of a saturated carbon,-23.1
CC(=O)Oc1cccc2ccc(C)cc12 + O[N+](=O)[O-] (nitric acid) → CC(=O)Oc1cc([N+](=O)[O-])cc2ccc(C)cc12 + O (water),nitration of the aromatic ring with nitric acid,-30.5
CC(=O)Oc1cccc2ccc(C)cc12 + ClCl (chlorine) → CC(=O)Oc1c(Cl)ccc2ccc(C)cc12 + Cl (hydrogen chloride),chlorination of the aromatic ring,-28.7
CC(=O)Oc1cccc2ccc(C)cc12 + ClCl (chlorine) → CC(=O)Oc1cc(Cl)cc2ccc(C)cc12 + Cl (hydrogen chloride),chlorination of the aromatic ring,-29.1
CC(=O)Oc1cccc2ccc(C)cc12 + ClCl (chlorine) → CC(=O)Oc1cccc2ccc(CCl)cc12 + Cl (hydrogen chloride),chlorination of a saturated carbon,-27.1
CC(=O)Oc1cccc2ccc(C)cc12 + O (water) → CC(=O)O (acetic acid) + Cc1ccc2cccc(O)c2c1,hydrolysis of the C(=O)-O bond,-2.3
CC(=O)Oc1cccc2ccc(C3CC3)cc12 + O[N+](=O)[O-] (nitric acid) → CC(=O)Oc1cccc2ccc(C3CC3)c([N+](=O)[O-])c12 + O (water),nitration of the aromatic ring with nitric acid,-25.4
CC(=O)Oc1cccc2ccc(C3CC3)cc12 + ClCl (chlorine) → CC(=O)Oc1ccc(Cl)c2ccc(C3CC3)cc12 + Cl (hydrogen chloride),chlorination of the aromatic ring,-29.1
CC(=O)Oc1cccc2ccc(C3CC3)cc12 + ClCl (chlorine) → O=C(CCl)Oc1cccc2ccc(C3CC3)cc12 + Cl (hydrogen chloride),chlorination of a saturated carbon,-23.3
CC(=O)Oc1cccc2ccc(C3CC3)cc12 + C (methane) → CC (ethane) + O=COc1cccc2ccc(C3CC3)cc12,exchange of groups with methane,10.2
CC(=O)Oc1cccc2ccc(C3CC3)cc12 + ClCl (chlorine) → CC(=O)Oc1c(Cl)ccc2ccc(C3CC3)cc12 + Cl (hydrogen chloride),chlorination of the aromatic ring,-28.9
CC(=O)Oc1cccc2ccc(C3CC3)cc12 + ClCl (chlorine) → CC(=O)Oc1cccc2ccc(C3CC3Cl)cc12 + Cl (hydrogen chloride),chlorination of a saturated carbon,-28.0
CC(=O)Oc1cccc2ccc(C3CC3)cc12 + O[N+](=O)[O-] (nitric acid) → CC(=O)Oc1cccc2c([N+](=O)[O-])cc(C3CC3)cc12 + O (water),nitration of the aromatic ring with nitric acid,-27.1
CC(=O)Oc1cccc2ccc(C3CC3)cc12 + [H][H] (hydrogen) → CCCc1ccc2cccc(OC(C)=O)c2c1,opening of the three-membered ring with hydrogen,-35.9
CC(=O)Oc1cccc2ccc(C=O)cc12 + CN (methylamine) → CN=Cc1ccc2cccc(OC(C)=O)c2c1 + O (water),imine formation with methylamine,-5.5
CC(=O)Oc1cccc2ccc(C=O)cc12 + ClCl (chlorine) → CC(=O)Oc1c(Cl)ccc2ccc(C=O)cc12 + Cl (hydrogen chloride),chlorination of the aromatic ring,-28.3
CC(=O)Oc1cccc2ccc(C=O)cc12 + CO (methanol) → COC(O)c1ccc2cccc(OC(C)=O)c2c1,addition of methanol to the carbonyl group,-8.3
CC(=O)Oc1cccc2ccc(C=O)cc12 + NO (hydroxylamine) → CC(=O)Oc1cccc2ccc(C=NO)cc12 + O (water),oxime formation,-12.7
CC(=O)Oc1cccc2ccc(C=O)cc12 + O[N+](=O)[O-] (nitric acid) → CC(=O)Oc1c([N+](=O)[O-])ccc2ccc(C=O)cc12 + O (water),nitration of the aromatic ring with nitric acid,-26.1
CC(=O)Oc1cccc2ccc(C=O)cc12 + OO (hydrogen peroxide) → CC(=O)Oc1cccc2ccc(C(=O)O)cc12 + O (water),oxidation of the C(=O)-H group with hydrogen peroxide,-87.0
CC(=O)Oc1cccc2ccc(C=O)cc12 + ClCl (chlorine) → O=Cc1ccc2cccc(OC(=O)CCl)c2c1 + Cl (hydrogen chloride),chlorination of a saturated carbon,-23.0
CC(=O)Oc1cccc2ccc(C=O)cc12 + C#N (hydrogen cyanide) → CC(=O)Oc1cccc2ccc(C(O)C#N)cc12,addition of hydrogen cyanide to the carbonyl group,-9.7